Reaction energies (calculated, gas phase, 298.15 K, ±2 kJ/mol):

reaction,type,ΔH (kJ/mol)
CC(=N)CC(C)=O + [H][H] = CC(=N)CC(C)O,hydrogenation of the C=O bond,-72.7
CC(=N)CC(C)=O + ClCl = CC(=N)CC(=O)CCl + Cl,chlorination of a saturated carbon,-107.0